## Computed bonds broken and formed (gas phase, 298.15 K, bond dissociation enthalpies in kcal/mol, from a machine-learned potential, ±0.5 kcal/mol)

CC#CC(O)CB(O)O + hydrogen chloride, Cl -> CC#CC(O)Cl + CB(O)O; broken C-C in CC#CC(O)CB(O)O 74.0, Cl-H in hydrogen chloride, Cl 103.0; formed C-Cl in CC#CC(O)Cl 69.5, C-H in CB(O)O 98.8; ΔH 177.0 - 168.3 = 8.7 kcal/mol